Vibrations (calculated, gas phase, harmonic)

OCC[C@H]1CS[C@H]2CNC[C@H]3CN[C@@H]3[C@H]12, C11H20N2OS

Frequencies (harmonic, cm-1): 47, 79, 116, 126, 136, 172, 202, 228, 250, 285, 311, 324, 352, 369, 381, 439, 448, 452, 520, 538, 613, 698, 720, 743, 770, 784, 836, 848, 870, 904, 915, 937, 951, 965, 988, 998, 1008, 1039, 1049, 1083, 1103, 1117, 1118, 1126, 1130, 1154, 1157, 1170, 1184, 1206, 1224, 1231, 1235, 1253, 1272, 1275, 1278, 1295, 1310, 1321, 1327, 1340, 1350, 1364, 1372, 1386, 1395, 1397, 1416, 1424, 1436, 1486, 1491, 1496, 1504, 1504, 1510, 1521, 1530, 2931, 2954, 2975, 3000, 3002, 3026, 3029, 3040, 3046, 3057, 3065, 3068, 3074, 3084, 3090, 3117, 3119, 3498, 3533, 3549
Zero-point energy: 196.1 kcal/mol
Entropy at 298.15 K (vibrations below 60 cm^-1 counted as 60): 483.9 J/(mol K)
Rotational constants (GHz): 0.638, 0.534, 0.317

OCC[C@H]1CS[C@H]2NCC[C@H]12, C8H15NOS

Frequencies (harmonic, cm-1): 48, 83, 110, 137, 157, 169, 247, 270, 284, 369, 441, 448, 462, 492, 587, 662, 740, 783, 810, 840, 872, 919, 921, 927, 959, 972, 1009, 1064, 1071, 1090, 1110, 1123, 1140, 1164, 1174, 1182, 1202, 1248, 1249, 1265, 1270, 1283, 1312, 1327, 1333, 1347, 1358, 1361, 1396, 1426, 1451, 1457, 1478, 1495, 1499, 1518, 1532, 2985, 3007, 3020, 3025, 3045, 3049, 3052, 3056, 3069, 3080, 3103, 3120, 3123, 3492, 3860
Zero-point energy: 144.0 kcal/mol
Entropy at 298.15 K (vibrations below 60 cm^-1 counted as 60): 436.1 J/(mol K)
Rotational constants (GHz): 1.563, 0.623, 0.484